## Reaction enthalpies from bond strengths, calculated (isolated molecules, 298.15 K, bond dissociation enthalpies in kJ/mol, ±2 kJ/mol)

CC(C)(C)N1CCC(C#N)CC1 + chlorine (ClCl) → CC(C)(C)N1CCC(Cl)(C#N)CC1 + hydrogen chloride (Cl): ΔH -115 kJ/mol
  broken: C-H in CC(C)(C)N1CCC(C#N)CC1 379, Cl-Cl in chlorine (ClCl) 242
  formed: C-Cl in CC(C)(C)N1CCC(Cl)(C#N)CC1 305, H-Cl in hydrogen chloride (Cl) 431